# Computed reaction thermochemistry (isolated molecules, 298.15 K, machine-learned potential, ±0.9 kcal/mol)

reaction: heat of reaction (kcal/mol)
CCCC(=O)Nc1cccc(-c2ccccc2)c1 + ClCl -> O=C(CCCCl)Nc1cccc(-c2ccccc2)c1 + Cl: -30.2
CCCC(=O)Nc1cccc(-c2ccccc2)c1 + O[N+](=O)[O-] -> CCCC(=O)Nc1ccc([N+](=O)[O-])c(-c2ccccc2)c1 + O: -26.2
CCCC(=O)Nc1cccc(-c2ccccc2)c1 + C -> CC(=O)Nc1cccc(-c2ccccc2)c1 + CCC: 3.2
CCCC(=O)Nc1cccc(-c2ccccc2)c1 + ClCl -> CCCC(=O)Nc1cccc(-c2ccccc2)c1Cl + Cl: -28.3
CCCC(=O)Nc1cccc(-c2ccccc2)c1 + O[N+](=O)[O-] -> CCCC(=O)Nc1cc(-c2ccccc2)cc([N+](=O)[O-])c1 + O: -30.7
CCCC(=O)Nc1cccc(-c2ccccc2)c1 + C -> CCCC + O=CNc1cccc(-c2ccccc2)c1: 9.1
CCCC(=O)Nc1cccc(-c2ccccc2)c1 + ClCl -> CC(Cl)CC(=O)Nc1cccc(-c2ccccc2)c1 + Cl: -31.2
CCCC(=O)Nc1cccc(-c2ccccc2)c1 + O -> CCCC(=O)O + Nc1cccc(-c2ccccc2)c1: 1.9
CCCC(=O)Nc1cccc(Br)c1 + ClCl -> CCC(Cl)C(=O)Nc1cccc(Br)c1 + Cl: -30.2
CCCC(=O)Nc1cccc(Br)c1 + ClCl -> CCCC(=O)Nc1cccc(Br)c1Cl + Cl: -28.1
CCCC(=O)Nc1cccc(Br)c1 + ClCl -> CCCC(=O)Nc1ccc(Cl)c(Br)c1 + Cl: -26.9
CCCC(=O)Nc1cccc(Br)c1 + O[N+](=O)[O-] -> CCCC(=O)Nc1cc(Br)ccc1[N+](=O)[O-] + O: -29.8
CCCC(=O)Nc1cccc(Br)c1 + O -> CCCC(=O)O + Nc1cccc(Br)c1: 1.3
CCCC(=O)Nc1cccc(Br)c1 + C -> CCCC + O=CNc1cccc(Br)c1: 9.3
CCCC(=O)Nc1cccc(Br)c1 + Cl -> CCCC(=O)Nc1cccc(Cl)c1 + Br: 1.1
CCCC(=O)Nc1cccc(Br)c1 + C -> CC + CCC(=O)Nc1cccc(Br)c1: 2.9